**Computed electron affinities of radicals (isolated molecules, 298.15 K, ±0.5 kcal/mol)**

{"radical": "[NH]C(=O)c1ccncc1C1CC1", "anion": "[NH-]C(=O)c1ccncc1C1CC1", "electron_affinity_kcal_per_mol": 77.5}
{"radical": "[NH]C(=O)c1ccncc1Br", "anion": "[NH-]C(=O)c1ccncc1Br", "electron_affinity_kcal_per_mol": 78.6}